## Enthalpies of isomers, calculated (gas phase, 298.15 K)

### C6H8O3 (±0.008 eV)

isomer: relative enthalpy (eV)
- CC(=O)[C@@H](O)/C=C/C=O: 0.000
- CC(=O)[C@@H](O)/C=C\C=O: 0.055

### C13H15ClO (±0.03 eV)

- C=C[C@@H](Cc1ccccc1)OC/C=C/Cl: 0.819
- C=CCC[C@@H](CC=O)c1ccc(Cl)cc1: 0.000
- C=CO[C@@H](/C=C/CCl)c1ccc(C)cc1: 0.637

### C7H13NS2 (±0.009 eV)

- C=C[C@@H](S/C=C/S)N(C)C: 0.127
- C=C[C@@H](S/C=C\S)N(C)C: 0.000